# Calculated reaction enthalpies from bond strengths (gas phase, 298.15 K, bond dissociation enthalpies in kcal/mol, ±0.5 kcal/mol)

CCCC(=O)c1cccc(CO)c1 + ClCl -> Cl + CC(Cl)CC(=O)c1cccc(CO)c1; broken H-C in CCCC(=O)c1cccc(CO)c1 98.7, Cl-Cl in ClCl 57.8; formed H-Cl in Cl 103.0, C-Cl in CC(Cl)CC(=O)c1cccc(CO)c1 84.9; ΔH 156.5 - 187.9 = -31.4 kcal/mol

CN=C(N)CC(C)(C)C + S -> CC(C)(C)CS + CN=CN; broken C-C in CN=C(N)CC(C)(C)C 90.0, S-H in S 90.9; formed C-S in CC(C)(C)CS 75.5, C-H in CN=CN 98.9; ΔH 180.9 - 174.4 = 6.5 kcal/mol

C=CC(CCO)OC(C)=O + N -> C=CN + CC(=O)OCCCO; broken C-C in C=CC(CCO)OC(C)=O 101.7, N-H in N 107.2; formed C-N in C=CN 102.1, C-H in CC(=O)OCCCO 100.7; ΔH 208.9 - 202.8 = 6.1 kcal/mol